Conformers (computed, gas phase, atoms numbered as in the SMILES, hydrogens last, ±0.004 eV)

Nc1cccc(NCCl)c1:

conformer	shape	relative energy (eV)
1	H11-N1-C2-C3 -157°; C5-C6-N7-C8 173°; C6-N7-C8-Cl9 -69°	0.000
2	H11-N1-C2-C3 156°; C5-C6-N7-C8 174°; C6-N7-C8-Cl9 -69°	0.012
3	H11-N1-C2-C3 156°; C5-C6-N7-C8 -11°; C6-N7-C8-Cl9 -69°	0.016
4	H11-N1-C2-C3 -26°; C5-C6-N7-C8 -9°; C6-N7-C8-Cl9 -70°	0.018

O=C(O)[C@H](NOc1ccccc1)OC(F)(F)F:

conformer	shape	relative energy (eV)
1	O1-C2-O3-H18 -1°; O1-C2-C4-N5 72°; C2-C4-N5-O6 178°; C4-N5-O6-C7 -109°; N5-O6-C7-C8 -5°	0.000
2	O1-C2-O3-H18 0°; O1-C2-C4-N5 -121°; C2-C4-N5-O6 178°; C4-N5-O6-C7 -102°; N5-O6-C7-C8 -2°	0.008
3	O1-C2-O3-H18 0°; O1-C2-C4-N5 -121°; C2-C4-N5-O6 178°; C4-N5-O6-C7 -106°; N5-O6-C7-C8 -2°	0.009
4	O1-C2-O3-H18 179°; O1-C2-C4-N5 -61°; C2-C4-N5-O6 -47°; C4-N5-O6-C7 -121°; N5-O6-C7-C8 -1°; hydrogen bond O3-H···O13 2.00 Å	0.027
5	O1-C2-O3-H18 1°; O1-C2-C4-N5 -52°; C2-C4-N5-O6 -51°; C4-N5-O6-C7 -116°; N5-O6-C7-C8 -1°	0.028